Conformers (computed, gas phase, atoms numbered as in the SMILES, hydrogens last, from a machine-learned potential, ±0.4 kJ/mol):

**CO[C@@](O)(CC(F)(F)F)c1ccc(Cl)cc1**

conformer,shape,relative energy (kJ/mol)
1,C1-O2-C3-O4 57°; O2-C3-O4-H20 63°; O2-C3-C5-C6 -53°; C3-C5-C6-F7 -45°; O2-C3-C10-C11 140°,0.0
2,C1-O2-C3-O4 61°; O2-C3-O4-H20 67°; O2-C3-C5-C6 -166°; C3-C5-C6-F7 70°; O2-C3-C10-C11 132°,3.7
3,C1-O2-C3-O4 -57°; O2-C3-O4-H20 -69°; O2-C3-C5-C6 57°; C3-C5-C6-F7 -65°; O2-C3-C10-C11 166°,6.7
4,C1-O2-C3-O4 55°; O2-C3-O4-H20 -85°; O2-C3-C5-C6 168°; C3-C5-C6-F7 -71°; O2-C3-C10-C11 149°,10.3
5,C1-O2-C3-O4 -60°; O2-C3-O4-H20 -65°; O2-C3-C5-C6 166°; C3-C5-C6-F7 52°; O2-C3-C10-C11 147°,11.1

**CO[C@@](O)(CC(F)(F)F)c1ccc(N)cc1**

conformer,shape,relative energy (kJ/mol)
1,C1-O2-C3-O4 59°; O2-C3-O4-H20 63°; O2-C3-C5-C6 -52°; C3-C5-C6-F7 -45°; O2-C3-C10-C11 -43°,0.0
2,C1-O2-C3-O4 -59°; O2-C3-O4-H20 -69°; O2-C3-C5-C6 60°; C3-C5-C6-F7 -58°; O2-C3-C10-C11 -17°,6.3
3,C1-O2-C3-O4 57°; O2-C3-O4-H20 57°; O2-C3-C5-C6 71°; C3-C5-C6-F7 72°; O2-C3-C10-C11 -33°,10.4
4,C1-O2-C3-O4 -60°; O2-C3-O4-H20 -68°; O2-C3-C5-C6 166°; C3-C5-C6-F7 -71°; O2-C3-C10-C11 148°,11.0
5,C1-O2-C3-O4 53°; O2-C3-O4-H20 -84°; O2-C3-C5-C6 -60°; C3-C5-C6-F7 -177°; O2-C3-C10-C11 156°,14.6

**CO[C@@](O)(CC(F)F)C(C)(C)C**

conformer,shape,relative energy (kJ/mol)
1,C1-O2-C3-O4 12°; O2-C3-O4-H16 78°; O2-C3-C5-C6 -50°; C3-C5-C6-F7 -60°; O2-C3-C9-C10 -56°,0.0
2,C1-O2-C3-O4 -60°; O2-C3-O4-H16 -57°; O2-C3-C5-C6 -107°; C3-C5-C6-F7 72°; O2-C3-C9-C10 56°,4.1
3,C1-O2-C3-O4 -46°; O2-C3-O4-H16 85°; O2-C3-C5-C6 -145°; C3-C5-C6-F7 73°; O2-C3-C9-C10 -174°,6.0
4,C1-O2-C3-O4 -58°; O2-C3-O4-H16 -64°; O2-C3-C5-C6 -177°; C3-C5-C6-F7 150°; O2-C3-C9-C10 -70°,7.1
5,C1-O2-C3-O4 -43°; O2-C3-O4-H16 79°; O2-C3-C5-C6 32°; C3-C5-C6-F7 -90°; O2-C3-C9-C10 177°,13.8

**COC(O)(CC(F)F)OC**

conformer,shape,relative energy (kJ/mol)
1,C1-O2-C3-O4 61°; O2-C3-O4-H14 74°; O2-C3-C5-C6 -51°; C3-C5-C6-F7 -61°; O2-C3-O9-C10 173°,0.0
2,C1-O2-C3-O4 -15°; O2-C3-O4-H14 -169°; O2-C3-C5-C6 -168°; C3-C5-C6-F7 -59°; O2-C3-O9-C10 -56°,4.9
3,C1-O2-C3-O4 -62°; O2-C3-O4-H14 -72°; O2-C3-C5-C6 170°; C3-C5-C6-F7 -83°; O2-C3-O9-C10 -54°,5.7
4,C1-O2-C3-O4 178°; O2-C3-O4-H14 -16°; O2-C3-C5-C6 102°; C3-C5-C6-F7 -70°; O2-C3-O9-C10 60°,8.4
5,C1-O2-C3-O4 172°; O2-C3-O4-H14 50°; O2-C3-C5-C6 -51°; C3-C5-C6-F7 74°; O2-C3-O9-C10 62°,9.5

**CO[C@@](O)(CC(F)F)SC**

conformer,shape,relative energy (kJ/mol)
1,C1-O2-C3-O4 49°; O2-C3-O4-H14 80°; O2-C3-C5-C6 -55°; C3-C5-C6-F7 -62°; O2-C3-S9-C10 166°,0.0
2,C1-O2-C3-O4 54°; O2-C3-O4-H14 -83°; O2-C3-C5-C6 172°; C3-C5-C6-F7 -91°; O2-C3-S9-C10 -53°,2.1
3,C1-O2-C3-O4 175°; O2-C3-O4-H14 60°; O2-C3-C5-C6 -46°; C3-C5-C6-F7 -178°; O2-C3-S9-C10 60°,8.1
4,C1-O2-C3-O4 -65°; O2-C3-O4-H14 -63°; O2-C3-C5-C6 65°; C3-C5-C6-F7 -66°; O2-C3-S9-C10 -29°,8.2
5,C1-O2-C3-O4 49°; O2-C3-O4-H14 -82°; O2-C3-C5-C6 71°; C3-C5-C6-F7 177°; O2-C3-S9-C10 -30°,9.0

**CO[C@@](O)(CC(F)F)[N+](=O)[O-]**

conformer,shape,relative energy (kJ/mol)
1,C1-O2-C3-O4 53°; O2-C3-O4-H15 -107°; O2-C3-C5-C6 -172°; C3-C5-C6-F7 -179°; O2-C3-N9-O10 -62°; hydrogen bond O4-H···O11 1.87 Å,0.0
2,C1-O2-C3-O4 50°; O2-C3-O4-H15 -108°; O2-C3-C5-C6 -63°; C3-C5-C6-F7 -74°; O2-C3-N9-O10 115°; hydrogen bond O4-H···O10 1.88 Å,5.9
3,C1-O2-C3-O4 176°; O2-C3-O4-H15 -55°; O2-C3-C5-C6 -59°; C3-C5-C6-F7 78°; O2-C3-N9-O10 73°,7.4
4,C1-O2-C3-O4 48°; O2-C3-O4-H15 -106°; O2-C3-C5-C6 163°; C3-C5-C6-F7 62°; O2-C3-N9-O10 111°; hydrogen bond O4-H···O10 1.90 Å,8.1
5,C1-O2-C3-O4 -59°; O2-C3-O4-H15 -77°; O2-C3-C5-C6 -175°; C3-C5-C6-F7 -61°; O2-C3-N9-O10 -77°; hydrogen bond O4-H···O11 2.00 Å,11.5

18
CO[C@@](O)(CC(F)F)[N+](=O)[O-] conformer 1, 0.0 kJ/mol
C 1.0664 -1.0978 -2.0250
O 0.2249 -0.0612 -1.5224
C 0.1641 0.0398 -0.1589
O 1.3785 0.1345 0.4653
C -0.7488 1.1996 0.1673
C -0.7675 1.5411 1.6333
F -1.6199 2.5765 1.8332
F -1.2386 0.4845 2.3511
N -0.4886 -1.3038 0.3585
O -1.6158 -1.5448 -0.0032
O 0.2258 -2.0370 1.0329
H 1.0256 -1.0091 -3.1040
H 2.0889 -0.9667 -1.6788
H 0.6934 -2.0801 -1.7300
H 1.5406 -0.7197 0.8989
H -0.3754 2.0587 -0.3867
H -1.7579 0.9750 -0.1692
H 0.2045 1.8106 2.0377

18
CO[C@@](O)(CC(F)F)[N+](=O)[O-] conformer 2, 5.9 kJ/mol
C 0.1793 -1.5298 -1.6895
O 0.1805 -0.2267 -1.1072
C -0.1981 -0.1690 0.2087
O 0.4378 -1.0580 1.0230
C -0.0858 1.2686 0.6664
C 1.3354 1.7761 0.6182
F 2.0713 1.2418 1.6213
F 1.3149 3.1218 0.8129
N -1.7357 -0.5522 0.2560
O -2.0288 -1.5857 0.8471
O -2.5071 0.1733 -0.3293
H 0.5006 -1.3915 -2.7151
H -0.8250 -1.9572 -1.6814
H 0.8685 -2.1869 -1.1655
H -0.2071 -1.7421 1.2640
H -0.6902 1.8843 0.0057
H -0.4518 1.3589 1.6875
H 1.8414 1.5743 -0.3228

18
CO[C@@](O)(CC(F)F)[N+](=O)[O-] conformer 3, 7.4 kJ/mol
C -1.0037 -0.8066 -1.5478
O -0.1628 -1.2237 -0.4715
C -0.0620 -0.3826 0.6108
O 0.7009 -0.9855 1.5611
C 0.4768 1.0084 0.3528
C 1.8630 0.9600 -0.2442
F 1.7947 0.6536 -1.5672
F 2.4174 2.1961 -0.1558
N -1.5166 -0.2600 1.1978
O -1.9181 -1.2441 1.7931
O -2.1521 0.7559 0.9796
H -0.6569 0.1298 -1.9785
H -0.9310 -1.5931 -2.2896
H -2.0389 -0.7102 -1.2203
H 0.3039 -1.8469 1.7418
H -0.1754 1.5755 -0.3040
H 0.5313 1.5265 1.3074
H 2.5295 0.2471 0.2345

18
CO[C@@](O)(CC(F)F)[N+](=O)[O-] conformer 4, 8.1 kJ/mol
C 2.4774 -0.4392 0.4626
O 1.4030 0.4969 0.3867
C 0.1542 -0.0499 0.2394
O -0.1280 -1.0648 1.1035
C -0.8382 1.0905 0.3148
C -2.2205 0.7926 -0.2118
F -2.8140 -0.1967 0.4987
F -2.9782 1.9088 -0.0588
N 0.1151 -0.6763 -1.2119
O 0.0702 -1.8980 -1.2903
O 0.1746 0.0937 -2.1462
H 2.5600 -1.0143 -0.4613
H 3.3728 0.1563 0.5951
H 2.3460 -1.1101 1.3077
H -0.0888 -1.8967 0.6074
H -0.9217 1.3587 1.3667
H -0.4355 1.9345 -0.2380
H -2.2485 0.5142 -1.2644